## Calculated bond lengths and angles (gas phase, atoms numbered as in the SMILES, hydrogens last)

### Cc1c(S)cc(N)c(F)c1N

bond,length (Å)
C1-C2,1.500
C2:C3,1.400
C3-S4,1.776
C3:C5,1.393
C5:C6,1.393
C6-N7,1.392
C6:C8,1.384
C8-F9,1.358
C8:C10,1.387
C10-N11,1.394
C10:C2,1.403
C1-H12,1.087
C1-H13,1.090
C1-H14,1.094
S4-H15,1.338
C5-H16,1.081
N7-H17,1.006
N7-H18,1.006
N11-H19,1.007
N11-H20,1.006

angle,value (degrees)
C1-C2-C3,123.4
C1-C2-C10,118.9
C3-C2-C10,117.6
C2-C3-S4,122.1
C2-C3-C5,121.9
S4-C3-C5,115.9
C3-C5-C6,120.5
C5-C6-N7,122.6
C5-C6-C8,117.0
N7-C6-C8,120.3
C6-C8-F9,118.3
C6-C8-C10,123.7
F9-C8-C10,118.0
C8-C10-N11,119.2

### CCO[C@@]1(OC)CCS[C@@H](OC(F)(F)F)C1

bond,length (Å)
C1-C2,1.509
C2-O3,1.425
O3-C4,1.405
C4-O5,1.412
O5-C6,1.418
C4-C7,1.524
C7-C8,1.519
C8-S9,1.807
S9-C10,1.795
C10-O11,1.450
O11-C12,1.336
C12-F13,1.322
C12-F14,1.335
C12-F15,1.344
C10-C16,1.518
C16-C4,1.528
C1-H17,1.088
C1-H18,1.088
C1-H19,1.089
C2-H20,1.092
C2-H21,1.091
C6-H22,1.086
C6-H23,1.091
C6-H24,1.091
C7-H25,1.091
C7-H26,1.090
C8-H27,1.088
C8-H28,1.089
C10-H29,1.089
C16-H30,1.089
C16-H31,1.090

angle,value (degrees)
C1-C2-O3,106.8
C2-O3-C4,116.9
O3-C4-O5,111.5
O3-C4-C7,104.7
O3-C4-C16,114.0
O5-C4-C7,112.1
O5-C4-C16,103.1
C7-C4-C16,111.8
C4-O5-C6,115.3
C4-C7-C8,112.0
C7-C8-S9,112.6
C8-S9-C10,98.8
S9-C10-O11,111.9
S9-C10-C16,113.9

### O=C[C@@H](NC(=O)c1ccccc1)C(F)(F)F

bond,length (Å)
O1=C2,1.204
C2-C3,1.520
C3-N4,1.428
N4-C5,1.376
C5=O6,1.216
C5-C7,1.491
C7:C8,1.395
C8:C9,1.390
C9:C10,1.390
C10:C11,1.392
C11:C12,1.388
C3-C13,1.524
C13-F14,1.324
C13-F15,1.340
C13-F16,1.337
C12:C7,1.394
C2-H17,1.098
C3-H18,1.094
N4-H19,1.008
C8-H20,1.081
C9-H21,1.080
C10-H22,1.081
C11-H23,1.080
C12-H24,1.080

angle,value (degrees)
O1-C2-C3,121.9
C2-C3-N4,110.6
C2-C3-C13,109.1
N4-C3-C13,111.6
C3-N4-C5,118.9
N4-C5-O6,121.7
N4-C5-C7,115.7
O6-C5-C7,122.6
C5-C7-C8,122.7
C5-C7-C12,117.4
C8-C7-C12,119.8
C7-C8-C9,120.0
C8-C9-C10,120.0
C9-C10-C11,120.0

### CO[C@@](O)(CC(C)(C)C)c1ccc(N)cc1

bond,length (Å)
C1-O2,1.419
O2-C3,1.420
C3-O4,1.409
C3-C5,1.533
C5-C6,1.540
C6-C7,1.528
C6-C8,1.530
C6-C9,1.532
C3-C10,1.512
C10:C11,1.390
C11:C12,1.390
C12:C13,1.394
C13-N14,1.396
C13:C15,1.398
C15:C16,1.385
C16:C10,1.394
C1-H17,1.091
C1-H18,1.090
C1-H19,1.086
O4-H20,0.961
C5-H21,1.092
C5-H22,1.096
C7-H23,1.092
C7-H24,1.088
C7-H25,1.091
C8-H26,1.091
C8-H27,1.091
C8-H28,1.088
C9-H29,1.091
C9-H30,1.091
C9-H31,1.091
C11-H32,1.080
C12-H33,1.083
N14-H34,1.006
N14-H35,1.006
C15-H36,1.083
C16-H37,1.082

angle,value (degrees)
C1-O2-C3,114.7
O2-C3-O4,109.9
O2-C3-C5,102.6
O2-C3-C10,110.9
O4-C3-C5,111.9
O4-C3-C10,107.4
C5-C3-C10,114.1
C3-C5-C6,121.6
C5-C6-C7,112.8
C5-C6-C8,112.7
C5-C6-C9,105.7
C7-C6-C8,109.3
C7-C6-C9,108.4
C8-C6-C9,107.7

### CP(C)/C=N/C(=O)CCC(=O)O

bond,length (Å)
C1-P2,1.828
P2-C3,1.839
P2-C4,1.816
C4=N5,1.276
N5-C6,1.407
C6=O7,1.209
C6-C8,1.511
C8-C9,1.515
C9-C10,1.503
C10=O11,1.205
C10-O12,1.345
C1-H13,1.089
C1-H14,1.088
C1-H15,1.089
C3-H16,1.089
C3-H17,1.089
C3-H18,1.089
C4-H19,1.096
C8-H20,1.088
C8-H21,1.091
C9-H22,1.090
C9-H23,1.089
O12-H24,0.965

angle,value (degrees)
C1-P2-C3,101.4
C1-P2-C4,99.7
C3-P2-C4,97.5
P2-C4-N5,122.6
C4-N5-C6,117.1
N5-C6-O7,122.8
N5-C6-C8,114.0
O7-C6-C8,123.1
C6-C8-C9,110.8
C8-C9-C10,110.8
C9-C10-O11,125.3
C9-C10-O12,112.0
O11-C10-O12,122.7

### CP(C)/C=N\C(=O)CCC(=O)O

bond,length (Å)
C1-P2,1.838
P2-C3,1.835
P2-C4,1.842
C4=N5,1.273
N5-C6,1.406
C6=O7,1.210
C6-C8,1.508
C8-C9,1.514
C9-C10,1.504
C10=O11,1.203
C10-O12,1.347
C1-H13,1.090
C1-H14,1.090
C1-H15,1.088
C3-H16,1.089
C3-H17,1.089
C3-H18,1.091
C4-H19,1.092
C8-H20,1.090
C8-H21,1.092
C9-H22,1.088
C9-H23,1.091
O12-H24,0.965

angle,value (degrees)
C1-P2-C3,100.2
C1-P2-C4,98.3
C3-P2-C4,98.0
P2-C4-N5,125.0
C4-N5-C6,119.8
N5-C6-O7,122.3
N5-C6-C8,113.8
O7-C6-C8,123.8
C6-C8-C9,111.5
C8-C9-C10,111.6
C9-C10-O11,125.4
C9-C10-O12,111.7
O11-C10-O12,122.8